# Enthalpies of homolysis, calculated (gas phase, 298.15 K, machine-learned potential, ±0.5 kcal/mol)

## FCC1OC1c1ccc(C(F)(F)F)cc1

bond: radicals formed, enthalpy of homolysis (kcal/mol)
- C-F: FCC1OC1c1ccc([C](F)F)cc1 + [F] (fluorine atom), 119.0
- C-H: FCC1OC1c1c[c]c(C(F)(F)F)cc1 + [H] (hydrogen atom), 114.4
- C-H: FCC1OC1c1[c]cc(C(F)(F)F)cc1 + [H] (hydrogen atom), 113.7
- C-C: FCC1OC1c1cc[c]cc1 + F[C](F)F, 110.7
- C-C: FCC1[CH]O1 + FC(F)(F)c1cc[c]cc1, 109.4
- C-F: [F] (fluorine atom) + [CH2]C1OC1c1ccc(C(F)(F)F)cc1, 107.9
- C-H: FC[C]1OC1c1ccc(C(F)(F)F)cc1 + [H] (hydrogen atom), 102.8
- C-H: F[CH]C1OC1c1ccc(C(F)(F)F)cc1 + [H] (hydrogen atom), 97.1
- C-C: [CH2]F + FC(F)(F)c1ccc(C2[CH]O2)cc1, 96.3
- C-H: FCC1O[C]1c1ccc(C(F)(F)F)cc1 + [H] (hydrogen atom), 96.2

## Fc1ccc(C2OC2CCl)cc1

- C-F: [F] (fluorine atom) + ClCC1OC1c1cc[c]cc1, 126.6
- C-H: Fc1[c]cc(C2OC2CCl)cc1 + [H] (hydrogen atom), 115.3
- C-H: Fc1c[c]c(C2OC2CCl)cc1 + [H] (hydrogen atom), 113.7
- C-C: Fc1cc[c]cc1 + ClCC1[CH]O1, 110.8
- C-H: Fc1ccc(C2O[C]2CCl)cc1 + [H] (hydrogen atom), 104.5
- C-H: Fc1ccc([C]2OC2CCl)cc1 + [H] (hydrogen atom), 97.6
- C-H: Fc1ccc(C2OC2[CH]Cl)cc1 + [H] (hydrogen atom), 96.6
- C-C: Fc1ccc(C2[CH]O2)cc1 + [CH2]Cl, 93.9
- C-Cl: [CH2]C1OC1c1ccc(F)cc1 + [Cl] (chlorine atom), 80.9

## N#CC1OC1CF

- C-C: [C]#N + FCC1[CH]O1, 120.1
- C-F: [CH2]C1OC1C#N + [F] (fluorine atom), 107.9
- C-H: N#CC1O[C]1CF + [H] (hydrogen atom), 104.1
- C-H: N#C[C]1OC1CF + [H] (hydrogen atom), 101.3
- C-H: N#CC1OC1[CH]F + [H] (hydrogen atom), 97.6
- C-C: N#CC1[CH]O1 + [CH2]F, 97.0